Geometry and vibrations of FC(F)(F)OCSc1nnsn1, C3H2F3N3OS2 (calculated, isolated molecules, Å, at the energy minimum)

14
C3H2F3N3OS2
F -0.6009 -2.0300 2.4995
C -0.3076 -0.7727 2.2397
F -0.8302 -0.0053 3.2048
F 1.0162 -0.6198 2.3049
O -0.8042 -0.4674 1.0283
C -0.5711 0.8848 0.6212
S -1.2561 1.1243 -1.0076
C -0.0272 0.3358 -1.9662
N 1.1706 -0.0699 -1.4330
N 1.9211 -0.6041 -2.3435
S 1.1278 -0.5772 -3.7891
N -0.2235 0.1326 -3.2536
H 0.4939 1.0977 0.6217
H -1.1088 1.5712 1.2728

Vibrational wavenumbers, cm⁻¹: 19, 32, 43, 110, 168, 211, 226, 259, 386, 439, 439, 464, 543, 608, 624, 645, 677, 715, 812, 816, 867, 889, 956, 986, 1075, 1164, 1197, 1252, 1272, 1281, 1310, 1390, 1427, 1484, 3082, 3157
Zero-point energy: 1.923 eV
Entropy at 298.15 K (vibrations below 60 cm^-1 counted as 60): 442.1 J/(mol K)
Rotational constants (GHz): 1.572, 0.363, 0.320